**Vibrations, computed (isolated molecules, harmonic)**

CC(=O)N(c1ccc2nccnc2c1)S(=O)(=O)[C@@]1(Cl)CN1, C12H11ClN4O3S

Vibrational wavenumbers, cm⁻¹: 23, 37, 44, 51, 75, 87, 137, 157, 178, 189, 197, 222, 270, 290, 300, 314, 334, 345, 381, 403, 421, 427, 466, 476, 495, 537, 547, 567, 586, 592, 612, 630, 671, 678, 782, 796, 800, 842, 846, 884, 891, 898, 916, 950, 977, 985, 986, 993, 1019, 1039, 1054, 1066, 1079, 1133, 1145, 1173, 1197, 1216, 1233, 1239, 1265, 1274, 1282, 1326, 1330, 1387, 1404, 1412, 1422, 1455, 1474, 1486, 1489, 1498, 1535, 1609, 1614, 1663, 1784, 3078, 3140, 3161, 3167, 3181, 3183, 3204, 3207, 3219, 3246, 3498
Zero-point energy: 603.3 kJ/mol
Entropy at 298.15 K (vibrations below 60 cm^-1 counted as 60): 579.3 J/(mol K)
Rotational constants (GHz): 0.474, 0.198, 0.182

NC(=O)[C@@H]1CCCC[C@@H]1Cc1ccccc1, C14H19NO

Vibrational wavenumbers, cm⁻¹: 22, 28, 60, 70, 116, 155, 168, 223, 252, 270, 312, 332, 356, 364, 413, 420, 437, 491, 500, 555, 580, 596, 629, 681, 713, 753, 760, 789, 820, 823, 862, 865, 881, 900, 931, 937, 980, 989, 993, 1004, 1018, 1050, 1056, 1075, 1087, 1095, 1111, 1119, 1133, 1160, 1172, 1199, 1209, 1220, 1235, 1266, 1284, 1304, 1314, 1320, 1331, 1355, 1361, 1377, 1378, 1390, 1395, 1401, 1451, 1484, 1486, 1490, 1494, 1500, 1506, 1532, 1627, 1631, 1653, 1752, 2988, 3010, 3019, 3032, 3036, 3038, 3041, 3072, 3074, 3087, 3090, 3100, 3165, 3171, 3184, 3192, 3205, 3595, 3733
Zero-point energy: 806.8 kJ/mol
Entropy at 298.15 K (vibrations below 60 cm^-1 counted as 60): 503.6 J/(mol K)
Rotational constants (GHz): 0.969, 0.357, 0.311

NC(=O)[C@@H]1CCCC[C@H]1Cc1ccccc1, C14H19NO

Vibrational wavenumbers, cm⁻¹: 27, 38, 44, 65, 94, 113, 137, 163, 211, 262, 284, 318, 330, 363, 411, 413, 436, 478, 498, 559, 583, 600, 629, 642, 712, 754, 761, 800, 826, 834, 861, 862, 890, 903, 930, 941, 986, 989, 1002, 1005, 1018, 1050, 1065, 1076, 1080, 1085, 1106, 1121, 1135, 1158, 1172, 1199, 1208, 1236, 1238, 1248, 1285, 1303, 1315, 1333, 1334, 1354, 1366, 1371, 1380, 1383, 1389, 1397, 1429, 1486, 1489, 1490, 1492, 1496, 1508, 1533, 1625, 1632, 1654, 1758, 2996, 2998, 3016, 3020, 3026, 3032, 3040, 3072, 3075, 3077, 3078, 3084, 3167, 3168, 3184, 3193, 3206, 3608, 3753
Zero-point energy: 804.7 kJ/mol
Entropy at 298.15 K (vibrations below 60 cm^-1 counted as 60): 517.6 J/(mol K)
Rotational constants (GHz): 0.866, 0.317, 0.265

CC(=O)OC(Cc1ccccc1)OC(C)=O, C12H14O4

Vibrational wavenumbers, cm⁻¹: 26, 33, 39, 54, 62, 63, 90, 96, 127, 168, 226, 241, 281, 334, 357, 411, 431, 463, 512, 526, 591, 608, 616, 629, 654, 681, 712, 765, 838, 856, 862, 925, 951, 962, 989, 1003, 1006, 1019, 1022, 1050, 1061, 1067, 1073, 1074, 1113, 1154, 1173, 1200, 1230, 1240, 1255, 1295, 1334, 1335, 1363, 1393, 1405, 1416, 1423, 1480, 1481, 1484, 1487, 1488, 1489, 1534, 1634, 1656, 1800, 1821, 3064, 3066, 3066, 3117, 3132, 3141, 3143, 3170, 3175, 3183, 3184, 3187, 3196, 3208
Zero-point energy: 635.6 kJ/mol
Entropy at 298.15 K (vibrations below 60 cm^-1 counted as 60): 546.9 J/(mol K)
Rotational constants (GHz): 0.753, 0.347, 0.272